Geometry of CC(=O)CC(=O)Nc1ccccc1[C@@](O)(F)[C@@H]1CCC[C@@H]2CC[C@H]21, C19H24FNO3, computed (gas phase, Å, at the energy minimum)

48
C19H24FNO3
C -2.6576 3.0999 -1.5065
C -1.7828 2.0705 -2.1596
O -0.5737 2.1433 -2.1814
C -2.4925 0.8630 -2.7571
C -2.7041 -0.1300 -1.6213
O -3.6896 -0.0814 -0.9106
N -1.6575 -0.9892 -1.4632
C -1.4608 -1.8911 -0.3983
C -2.5502 -2.4511 0.2681
C -2.3466 -3.3416 1.3142
C -1.0607 -3.6865 1.7032
C 0.0239 -3.1303 1.0367
C -0.1510 -2.2370 -0.0169
C 1.0744 -1.6011 -0.6517
O 2.2348 -2.2914 -0.3924
F 0.8779 -1.6440 -2.0590
C 1.2599 -0.1452 -0.2548
C 2.4616 0.5059 -0.9657
C 2.6906 1.9723 -0.5625
C 2.8253 2.1950 0.9538
C 1.6055 1.5504 1.5625
C 1.2726 1.1759 3.0214
C 0.5424 -0.0686 2.4340
C 1.4960 0.0650 1.2253
H -3.3739 2.6045 -0.8505
H -3.2313 3.6181 -2.2762
H -2.0528 3.8136 -0.9566
H -3.4729 1.1332 -3.1403
H -1.8685 0.4493 -3.5456
H -0.8768 -0.8750 -2.0883
H -3.5466 -2.1748 -0.0323
H -3.2021 -3.7637 1.8218
H -0.8981 -4.3722 2.5219
H 1.0281 -3.3647 1.3593
H 2.0898 -3.2166 -0.6128
H 0.3473 0.3808 -0.5454
H 2.3200 0.4544 -2.0450
H 3.3522 -0.0806 -0.7288
H 1.8479 2.5664 -0.9255
H 3.5797 2.3376 -1.0789
H 3.7322 1.7151 1.3329
H 2.8988 3.2624 1.1701
H 0.7140 2.0395 1.1506
H 0.6969 1.8802 3.6178
H 2.1647 0.8733 3.5706
H -0.4861 0.1747 2.1630
H 0.5560 -0.9951 3.0026
H 2.4435 -0.4129 1.4975

Rotational constants (GHz): 0.264, 0.247, 0.176